# Calculated effects of one substituent (gas phase, 298.15 K, from a machine-learned potential, ±0.6 kcal/mol)

## Bond dissociation enthalpy

| substituent | molecule | product | bond dissociation enthalpy (kcal/mol) |
| --- | --- | --- | --- |
| isopropyl | C#CCCOC(=S)CC(C)C | C#CCC[O] + CC(C)C[C]=S | 95.1 |
| 4-methoxyphenyl | C#CCCOC(=S)Cc1ccc(OC)cc1 | C#CCC[O] + COc1ccc(C[C]=S)cc1 | 96.2 |
| 4-cyanophenyl | C#CCCOC(=S)Cc1ccc(C#N)cc1 | C#CCC[O] + N#Cc1ccc(C[C]=S)cc1 | 96.9 |
| methylsulfinyl | C#CCCOC(=S)CS(C)=O | C#CCC[O] + CS(=O)C[C]=S | 93.8 |
| isopropenyl | C#CCCOC(=S)CC(=C)C | C#CCC[O] + C=C(C)C[C]=S | 94.5 |
| H | C#CCCOC(C)=S | C#CCC[O] + C[C]=S | 94.9 |
| acetamido | C#CCCOC(=S)CNC(C)=O | C#CCC[O] + CC(=O)NC[C]=S | 95.8 |

| substituent | molecule | product | bond dissociation enthalpy (kcal/mol) |
| --- | --- | --- | --- |
| fluoro | CC(C)(C)c1cccc2cc(F)[nH]c12 | CC(C)(C)c1cccc2c1[N]C(F)=C2 + [H] | 84.4 |
| ethyl | CCc1cc2cccc(C(C)(C)C)c2[nH]1 | CCC1=Cc2cccc(C(C)(C)C)c2[N]1 + [H] | 89.0 |
| isopropyl | CC(C)c1cc2cccc(C(C)(C)C)c2[nH]1 | CC(C)C1=Cc2cccc(C(C)(C)C)c2[N]1 + [H] | 89.4 |
| ethynyl | C#Cc1cc2cccc(C(C)(C)C)c2[nH]1 | C#CC1=Cc2cccc(C(C)(C)C)c2[N]1 + [H] | 91.4 |
| methylsulfonyl | CC(C)(C)c1cccc2cc(S(C)(=O)=O)[nH]c12 | CC(C)(C)c1cccc2c1[N]C(S(C)(=O)=O)=C2 + [H] | 92.4 |
| H | CC(C)(C)c1cccc2cc[nH]c12 | CC(C)(C)c1cccc2c1[N]C=C2 + [H] | 90.6 |
| aminomethyl | CC(C)(C)c1cccc2cc(CN)[nH]c12 | CC(C)(C)c1cccc2c1[N]C(CN)=C2 + [H] | 91.0 |
| tert-butyl | CC(C)(C)c1cc2cccc(C(C)(C)C)c2[nH]1 | CC(C)(C)C1=Cc2cccc(C(C)(C)C)c2[N]1 + [H] | 89.2 |

## Proton affinity

| substituent | molecule | product | proton affinity (kcal/mol) |
| --- | --- | --- | --- |
| tert-butyl | CC(C)(C)COc1cccc(S)c1 | CC(C)(C)C[OH+]c1cccc(S)c1 | 193.5 |
| methyl | CCOc1cccc(S)c1 | CC[OH+]c1cccc(S)c1 | 190.5 |
| cyano | N#CCOc1cccc(S)c1 | N#CC[OH+]c1cccc(S)c1 | 174.9 |
| ethyl | CCCOc1cccc(S)c1 | CCC[OH+]c1cccc(S)c1 | 192.0 |
| methylthio | CSCOc1cccc(S)c1 | CSC[OH+]c1cccc(S)c1 | 192.2 |
| ethynyl | C#CCOc1cccc(S)c1 | C#CC[OH+]c1cccc(S)c1 | 187.1 |
| hydroxymethyl | OCCOc1cccc(S)c1 | OCC[OH+]c1cccc(S)c1 | 195.9 |
| cyclopropyl | Sc1cccc(OCC2CC2)c1 | Sc1cccc([OH+]CC2CC2)c1 | 195.0 |